## Computed bonds broken and formed (isolated molecules, 298.15 K, bond dissociation enthalpies in kJ/mol, ±2 kJ/mol)

CN(C)C1CC(O)OC1=O + Cl → O=C1OC(O)CC1Cl + CNC: ΔH 35.3 kJ/mol
  broken: C-N in CN(C)C1CC(O)OC1=O 311.5, Cl-H in Cl 431.1
  formed: C-Cl in O=C1OC(O)CC1Cl 314.7, N-H in CNC 392.6